Isomers, computed (gas phase, 298.15 K, from a machine-learned potential, ±0.3 kcal/mol):

C12H13N3O

isomer: ΔH relative to the lowest isomer listed (kcal/mol)
CN(C)c1ccc2nccc(/C=N\O)c2c1: 2.5
CN(C)c1ccc2nccc(/C=N/O)c2c1: 0.0

C5H7BO2

C#C[C@H]1C[C@@H]1B(O)O: 0.9
C#C[C@H]1C[C@H]1B(O)O: 0.0

C12H10N2O3

N#CCCC(=O)/C=C\c1ccc([N+](=O)[O-])cc1: 3.6
N#CCCC(=O)/C=C/c1ccc([N+](=O)[O-])cc1: 0.0